Relaxed molecules, computed positions (Å). Atoms in the order of the SMILES, hydrogens last

C1: at (1.277, -0.654, -3.757)
S2: at (0.817, -2.117, -2.809)
C3: at (0.338, -1.352, -1.313)
C4: at (0.485, -1.936, -0.122)
C5: at (-0.068, -1.383, 1.162)
C6: at (0.907, -1.553, 2.314)
O7: at (2.022, -1.997, 2.212)
C8: at (-0.488, 0.065, 1.091)
C9: at (-1.831, 0.430, 1.106)
C10: at (-2.211, 1.766, 1.024)
C11: at (-1.229, 2.741, 0.931)
Cl12: at (-1.690, 4.406, 0.827)
C13: at (0.119, 2.404, 0.918)
C14: at (0.481, 1.067, 0.996)
H15: at (0.455, 0.058, -3.778)
H16: at (1.479, -0.987, -4.772)
H17: at (2.168, -0.186, -3.348)
H18: at (-0.156, -0.391, -1.410)
H19: at (1.009, -2.882, -0.046)
H20: at (-0.951, -1.968, 1.453)
H21: at (0.515, -1.221, 3.293)
H22: at (-2.592, -0.335, 1.175)
H23: at (-3.253, 2.049, 1.034)
H24: at (0.867, 3.179, 0.846)
H25: at (1.530, 0.796, 0.976)

SMILES: CS/C=C/[C@@H](C=O)c1ccc(Cl)cc1

C1: at (0.372, 0.764, -2.466)
C2: at (-0.029, 1.180, -1.265)
C3: at (-0.835, 0.357, -0.311)
C4: at (-0.046, 0.006, 0.949)
C5: at (-0.927, -0.567, 2.039)
O6: at (-2.130, -0.557, 2.019)
C7: at (1.106, -0.939, 0.686)
F8: at (0.610, -2.150, 0.218)
H9: at (0.956, 1.400, -3.115)
H10: at (0.117, -0.222, -2.829)
H11: at (0.246, 2.175, -0.932)
H12: at (-1.165, -0.565, -0.789)
H13: at (-1.733, 0.896, -0.007)
H14: at (0.398, 0.915, 1.377)
H15: at (-0.381, -1.002, 2.898)
H16: at (1.776, -0.540, -0.072)
H17: at (1.666, -1.149, 1.599)

SMILES: C=CC[C@@H](C=O)CF

Br1: at (-1.902, 0.583, -2.220)
C2: at (-0.749, 0.114, -0.833)
C3: at (0.129, 0.971, -0.144)
C4: at (0.748, 0.142, 0.762)
N5: at (0.233, -1.091, 0.569)
N6: at (-0.692, -1.137, -0.407)
H7: at (0.277, 2.024, -0.293)
H8: at (1.499, 0.332, 1.508)
H9: at (0.457, -1.937, 1.058)

SMILES: Brc1cc[nH]n1

C1: at (-0.871, -2.071, 0.421)
N2: at (0.363, -1.633, -0.216)
C3: at (0.497, -0.406, -0.515)
C4: at (1.800, 0.010, -1.117)
Br5: at (1.534, 0.607, -2.960)
C6: at (-0.531, 0.677, -0.293)
C7: at (-0.259, 1.448, 0.973)
O8: at (0.786, 1.474, 1.567)
O9: at (-1.341, 2.148, 1.363)
H10: at (-0.733, -3.085, 0.782)
H11: at (-1.692, -2.076, -0.298)
H12: at (-1.154, -1.440, 1.266)
H13: at (2.480, -0.831, -1.157)
H14: at (2.236, 0.856, -0.594)
H15: at (-1.544, 0.285, -0.260)
H16: at (-0.493, 1.394, -1.116)
H17: at (-1.077, 2.639, 2.152)

SMILES: C/N=C(/CBr)CC(=O)O

P1: at (-0.701, 1.826, -3.154)
C2: at (0.091, 1.076, -1.709)
C3: at (-0.545, 0.372, -0.759)
C4: at (0.082, -0.338, 0.341)
C5: at (-0.566, -1.023, 1.339)
C6: at (0.320, -1.606, 2.283)
C7: at (1.628, -1.356, 1.986)
S8: at (1.791, -0.415, 0.563)
H9: at (-2.024, 1.797, -2.659)
H10: at (-0.491, 3.182, -2.812)
H11: at (1.176, 1.134, -1.687)
H12: at (-1.628, 0.306, -0.779)
H13: at (-1.642, -1.099, 1.387)
H14: at (0.004, -2.182, 3.138)
H15: at (2.505, -1.674, 2.523)

SMILES: P/C=C/c1cccs1

C1: at (-0.660, -1.162, -2.796)
C2: at (-1.806, -0.892, -1.863)
O3: at (-2.470, -1.776, -1.368)
C4: at (-2.095, 0.570, -1.548)
C5: at (-0.928, 1.197, -0.804)
O6: at (-0.084, 1.845, -1.408)
N7: at (-0.850, 0.996, 0.537)
C8: at (-1.635, 0.039, 1.297)
C9: at (0.313, 1.549, 1.221)
C10: at (1.477, 0.607, 1.225)
C11: at (1.941, -0.134, 2.277)
C12: at (3.041, -0.967, 1.930)
C13: at (3.384, -0.840, 0.615)
S14: at (2.386, 0.287, -0.202)
H15: at (-0.517, -2.233, -2.900)
H16: at (0.247, -0.687, -2.418)
H17: at (-0.868, -0.714, -3.768)
H18: at (-2.173, 1.129, -2.479)
H19: at (-3.031, 0.630, -1.000)
H20: at (-0.992, -0.767, 1.654)
H21: at (-2.086, 0.535, 2.157)
H22: at (-2.415, -0.402, 0.688)
H23: at (0.569, 2.486, 0.733)
H24: at (0.027, 1.753, 2.252)
H25: at (1.510, -0.077, 3.266)
H26: at (3.547, -1.625, 2.619)
H27: at (4.172, -1.348, 0.084)

SMILES: CC(=O)CC(=O)N(C)Cc1cccs1

S1: at (-2.604, -1.876, 0.923)
C2: at (-1.083, -1.418, 0.457)
N3: at (-0.637, -0.173, 0.154)
C4: at (-1.262, 1.078, 0.174)
C5: at (-2.585, 1.330, 0.521)
C6: at (-3.026, 2.650, 0.488)
N7: at (-2.281, 3.702, 0.148)
C8: at (-1.013, 3.437, -0.184)
C9: at (-0.464, 2.168, -0.187)
N10: at (-0.107, -2.379, 0.327)
C11: at (1.249, -2.137, 0.067)
C12: at (1.862, -2.075, -1.155)
C13: at (3.249, -1.784, -1.054)
C14: at (3.656, -1.628, 0.242)
S15: at (2.370, -1.826, 1.350)
H16: at (0.332, -0.132, -0.128)
H17: at (-3.248, 0.533, 0.807)
H18: at (-4.052, 2.864, 0.758)
H19: at (-0.403, 4.287, -0.463)
H20: at (0.572, 2.026, -0.465)
H21: at (-0.413, -3.299, 0.597)
H22: at (1.329, -2.237, -2.079)
H23: at (3.913, -1.700, -1.899)
H24: at (4.648, -1.410, 0.600)

SMILES: S=C(Nc1ccncc1)Nc1cccs1

C1: at (3.220, -0.268, 0.003)
O2: at (2.051, -0.637, -0.720)
C3: at (0.900, 0.025, -0.327)
C4: at (-0.135, -0.394, -1.371)
O5: at (-1.378, 0.260, -1.113)
C6: at (-2.366, -0.484, -0.576)
C7: at (-3.561, 0.372, -0.285)
O8: at (-2.290, -1.668, -0.371)
O9: at (1.145, 1.394, -0.383)
C10: at (0.387, 2.249, 0.466)
O11: at (0.516, -0.279, 0.981)
C12: at (0.488, -1.667, 1.300)
H13: at (3.548, 0.729, -0.279)
H14: at (3.976, -1.000, -0.262)
H15: at (3.040, -0.297, 1.078)
H16: at (-0.267, -1.471, -1.380)
H17: at (0.212, -0.046, -2.339)
H18: at (-3.281, 1.157, 0.415)
H19: at (-3.902, 0.850, -1.200)
H20: at (-4.350, -0.240, 0.137)
H21: at (0.607, 2.061, 1.514)
H22: at (0.695, 3.256, 0.200)
H23: at (-0.681, 2.140, 0.291)
H24: at (-0.244, -2.201, 0.699)
H25: at (0.197, -1.720, 2.345)
H26: at (1.472, -2.116, 1.173)

SMILES: COC(COC(C)=O)(OC)OC